**Computed vibrations (isolated molecules, harmonic)**

**Cc1ccc(C[C@@H](Br)C(=O)O)cc1, C10H11BrO2**

Vibrational wavenumbers, cm⁻¹: 17, 32, 42, 61, 73, 139, 160, 187, 228, 309, 323, 386, 414, 464, 481, 543, 565, 621, 651, 668, 723, 759, 806, 824, 837, 856, 863, 966, 982, 989, 1015, 1042, 1065, 1087, 1130, 1152, 1182, 1204, 1226, 1232, 1246, 1311, 1326, 1345, 1357, 1418, 1428, 1446, 1485, 1497, 1502, 1555, 1623, 1665, 1819, 3039, 3069, 3106, 3122, 3128, 3141, 3161, 3172, 3181, 3195, 3767
Zero-point energy: 119.2 kcal/mol
Entropy at 298.15 K (vibrations below 60 cm^-1 counted as 60): 489.8 J/(mol K)
Rotational constants (GHz): 1.380, 0.267, 0.246

**Cc1ccc(C[C@@H](CCO)C(=O)O)cc1, C12H16O3**

Vibrational wavenumbers, cm⁻¹: 16, 32, 43, 46, 78, 91, 130, 155, 189, 230, 251, 300, 308, 357, 384, 415, 430, 471, 486, 527, 556, 612, 635, 652, 726, 758, 763, 782, 833, 844, 853, 858, 922, 962, 972, 986, 1010, 1041, 1062, 1065, 1091, 1094, 1113, 1130, 1152, 1196, 1204, 1216, 1233, 1246, 1252, 1310, 1316, 1327, 1349, 1370, 1375, 1407, 1418, 1421, 1437, 1447, 1478, 1490, 1497, 1502, 1518, 1556, 1623, 1666, 1818, 3019, 3037, 3038, 3047, 3076, 3092, 3103, 3105, 3106, 3127, 3159, 3169, 3179, 3190, 3759, 3824
Zero-point energy: 164.6 kcal/mol
Entropy at 298.15 K (vibrations below 60 cm^-1 counted as 60): 522.4 J/(mol K)
Rotational constants (GHz): 1.285, 0.292, 0.281

**Cc1ccc(C[C@@H](S)C(=O)O)cc1, C10H12O2S**

Vibrational wavenumbers, cm⁻¹: 20, 34, 41, 66, 69, 141, 188, 218, 240, 267, 308, 335, 386, 413, 461, 495, 548, 595, 619, 651, 701, 724, 762, 790, 829, 841, 851, 856, 948, 967, 987, 998, 1021, 1041, 1065, 1078, 1130, 1154, 1204, 1214, 1231, 1245, 1256, 1305, 1326, 1344, 1359, 1418, 1422, 1446, 1484, 1497, 1502, 1556, 1623, 1666, 1809, 2697, 3039, 3060, 3099, 3106, 3118, 3128, 3161, 3171, 3180, 3190, 3763
Zero-point energy: 125.0 kcal/mol
Entropy at 298.15 K (vibrations below 60 cm^-1 counted as 60): 487.7 J/(mol K)
Rotational constants (GHz): 1.507, 0.362, 0.333

**N#C[C@@H](CCCO)C(=O)O, C6H9NO3**

Vibrational wavenumbers, cm⁻¹: 17, 53, 93, 118, 136, 191, 234, 265, 308, 348, 428, 444, 498, 536, 579, 630, 738, 793, 852, 913, 936, 1002, 1019, 1097, 1111, 1131, 1183, 1209, 1236, 1280, 1293, 1320, 1337, 1397, 1405, 1414, 1459, 1485, 1489, 1530, 1827, 2293, 3005, 3049, 3054, 3063, 3100, 3110, 3117, 3769, 3859
Zero-point energy: 95.4 kcal/mol
Entropy at 298.15 K (vibrations below 60 cm^-1 counted as 60): 430.2 J/(mol K)
Rotational constants (GHz): 1.705, 0.963, 0.815

**N#C[C@@H](CCO)C(=O)O, C5H7NO3**

Vibrational wavenumbers, cm⁻¹: 38, 57, 115, 139, 180, 239, 265, 312, 417, 430, 521, 541, 579, 629, 740, 790, 918, 946, 1000, 1090, 1098, 1126, 1162, 1215, 1256, 1286, 1304, 1337, 1399, 1408, 1456, 1478, 1538, 1826, 2297, 3033, 3070, 3084, 3088, 3130, 3771, 3864
Zero-point energy: 77.4 kcal/mol
Entropy at 298.15 K (vibrations below 60 cm^-1 counted as 60): 405.5 J/(mol K)
Rotational constants (GHz): 1.991, 1.271, 0.958

**N#CC[C@@H](C[C@H]1CO1)C(=O)O, C7H9NO3**

Vibrational wavenumbers, cm⁻¹: 36, 45, 62, 110, 132, 173, 231, 296, 310, 371, 409, 431, 507, 542, 616, 641, 762, 779, 820, 882, 898, 941, 958, 972, 1050, 1091, 1105, 1148, 1167, 1174, 1184, 1222, 1264, 1293, 1297, 1329, 1344, 1380, 1425, 1466, 1474, 1482, 1536, 1817, 2299, 3055, 3064, 3089, 3109, 3116, 3125, 3141, 3213, 3769
Zero-point energy: 98.9 kcal/mol
Entropy at 298.15 K (vibrations below 60 cm^-1 counted as 60): 438.7 J/(mol K)
Rotational constants (GHz): 1.246, 0.954, 0.659